## Enthalpies of isomers (calculated, isolated molecules, 298.15 K)

### C6H5F3O3 (±0.5 kcal/mol)

| isomer | enthalpy above the lowest of these (kcal/mol) |
| --- | --- |
| C#CCOC(=O)OCC(F)(F)F | 24.7 |
| C#C[C@@H](COC(F)(F)F)C(=O)O | 15.5 |
| CC(=O)CC(=O)C(=O)C(F)(F)F | 3.5 |
| CC(=O)C(=O)CC(=O)C(F)(F)F | 0.0 |

### C15H22F2N4O2 (±0.3 kcal/mol)

| isomer | enthalpy above the lowest of these (kcal/mol) |
| --- | --- |
| O=C(O)c1nc(NC[C@@H]2CCCN[C@H]3C[C@@H](C(F)F)C[C@H]23)c[nH]1 | 2.2 |
| O=C(O)c1nc(NC[C@@H]2CCCN[C@@H]3C[C@@H](C(F)F)C[C@@H]23)c[nH]1 | 0.7 |
| O=C(O)c1nc(NC[C@@H]2CCCN[C@@H]3C[C@H](C(F)F)C[C@@H]23)c[nH]1 | 0.4 |
| O=C(O)c1nc(NC[C@@H]2CCCN[C@H]3C[C@@H](C(F)F)C[C@@H]23)c[nH]1 | 0.0 |

### C18H28FN3OS (±0.3 kcal/mol)

| isomer | enthalpy above the lowest of these (kcal/mol) |
| --- | --- |
| C[C@@H]([C@H]1CCCCNCN1)[C@@]1(F)OCC[C@@H]2Cc3sccc3N[C@H]21 | 5.7 |
| C[C@@H]([C@@H]1CCCCNCN1)[C@]1(F)OCC[C@H]2Cc3sccc3N[C@H]21 | 3.5 |
| C[C@@H]([C@@H]1CCCCNCN1)[C@]1(F)OCC[C@@H]2Cc3sccc3N[C@@H]21 | 0.0 |

### C6H6O2 (±0.18 kcal/mol)

| isomer | enthalpy above the lowest of these (kcal/mol) |
| --- | --- |
| O=C=C/C=C\[C@@H]1CO1 | 0.6 |
| O=C=C/C=C/[C@@H]1CO1 | 0.0 |